**Computed bond dissociation enthalpies (isolated molecules, 298.15 K, some bonds left out, ±0.5 kcal/mol)**

CSN1CC(Cl)CC1=O

{"bond": "C-S", "radicals_formed": "[CH3] (methyl radical) + O=C1CC(Cl)CN1[S]", "bond_dissociation_enthalpy_kcal_per_mol": 65.0}
{"bond": "N-S", "radicals_formed": "C[S] + O=C1CC(Cl)C[N]1", "bond_dissociation_enthalpy_kcal_per_mol": 72.7}
{"bond": "C-Cl", "radicals_formed": "CSN1C[CH]CC1=O + [Cl] (chlorine atom)", "bond_dissociation_enthalpy_kcal_per_mol": 82.3}
{"bond": "C-H", "radicals_formed": "CSN1[CH]C(Cl)CC1=O + [H] (hydrogen atom)", "bond_dissociation_enthalpy_kcal_per_mol": 91.4}
{"bond": "C-H", "radicals_formed": "CSN1CC(Cl)[CH]C1=O + [H] (hydrogen atom)", "bond_dissociation_enthalpy_kcal_per_mol": 95.9}
{"bond": "C-H", "radicals_formed": "[CH2]SN1CC(Cl)CC1=O + [H] (hydrogen atom)", "bond_dissociation_enthalpy_kcal_per_mol": 95.9}
{"bond": "C-H", "radicals_formed": "CSN1C[C](Cl)CC1=O + [H] (hydrogen atom)", "bond_dissociation_enthalpy_kcal_per_mol": 96.4}

C#Cc1coc(C#C)n1

{"bond": "C-H", "radicals_formed": "C#Cc1[c]oc(C#C)n1 + [H] (hydrogen atom)", "bond_dissociation_enthalpy_kcal_per_mol": 122.0}
{"bond": "C-H", "radicals_formed": "[C]#Cc1coc(C#C)n1 + [H] (hydrogen atom)", "bond_dissociation_enthalpy_kcal_per_mol": 131.2}
{"bond": "C-H", "radicals_formed": "[C]#Cc1nc(C#C)co1 + [H] (hydrogen atom)", "bond_dissociation_enthalpy_kcal_per_mol": 131.9}
{"bond": "C-C", "radicals_formed": "C#Cc1co[c]n1 + [C]#C", "bond_dissociation_enthalpy_kcal_per_mol": 143.4}
{"bond": "C-C", "radicals_formed": "[C]#C + C#Cc1n[c]co1", "bond_dissociation_enthalpy_kcal_per_mol": 144.7}

COC(=O)OCP(C)C

{"bond": "C-P", "radicals_formed": "[CH2]OC(=O)OC + C[P]C", "bond_dissociation_enthalpy_kcal_per_mol": 71.6}
{"bond": "C-P", "radicals_formed": "COC(=O)OC[P]C + [CH3] (methyl radical)", "bond_dissociation_enthalpy_kcal_per_mol": 76.1}
{"bond": "C-O", "radicals_formed": "COC([O])=O + [CH2]P(C)C", "bond_dissociation_enthalpy_kcal_per_mol": 83.0}
{"bond": "C-O", "radicals_formed": "[CH3] (methyl radical) + CP(C)COC([O])=O", "bond_dissociation_enthalpy_kcal_per_mol": 87.8}
{"bond": "C-O", "radicals_formed": "CO[C]=O + CP(C)C[O]", "bond_dissociation_enthalpy_kcal_per_mol": 94.7}
{"bond": "C-H", "radicals_formed": "COC(=O)O[CH]P(C)C + [H] (hydrogen atom)", "bond_dissociation_enthalpy_kcal_per_mol": 95.7}
{"bond": "C-H", "radicals_formed": "[CH2]P(C)COC(=O)OC + [H] (hydrogen atom)", "bond_dissociation_enthalpy_kcal_per_mol": 97.8}
{"bond": "C-H", "radicals_formed": "[CH2]OC(=O)OCP(C)C + [H] (hydrogen atom)", "bond_dissociation_enthalpy_kcal_per_mol": 99.8}
{"bond": "C-O", "radicals_formed": "C[O] (methoxy radical) + CP(C)CO[C]=O", "bond_dissociation_enthalpy_kcal_per_mol": 102.0}

COc1cc(C)no1

{"bond": "C-O", "radicals_formed": "[CH3] (methyl radical) + Cc1cc([O])on1", "bond_dissociation_enthalpy_kcal_per_mol": 55.4}
{"bond": "C-H", "radicals_formed": "[CH2]c1cc(OC)on1 + [H] (hydrogen atom)", "bond_dissociation_enthalpy_kcal_per_mol": 93.4}
{"bond": "C-H", "radicals_formed": "[CH2]Oc1cc(C)no1 + [H] (hydrogen atom)", "bond_dissociation_enthalpy_kcal_per_mol": 99.4}
{"bond": "C-O", "radicals_formed": "C[O] (methoxy radical) + Cc1c[c]on1", "bond_dissociation_enthalpy_kcal_per_mol": 108.7}
{"bond": "C-C", "radicals_formed": "COc1c[c]no1 + [CH3] (methyl radical)", "bond_dissociation_enthalpy_kcal_per_mol": 109.3}
{"bond": "C-H", "radicals_formed": "COc1[c]c(C)no1 + [H] (hydrogen atom)", "bond_dissociation_enthalpy_kcal_per_mol": 122.5}

CC(=O)c1ccccc1Br

{"bond": "C-Br", "radicals_formed": "CC(=O)c1[c]cccc1 + [Br] (bromine atom)", "bond_dissociation_enthalpy_kcal_per_mol": 76.6}
{"bond": "C-C", "radicals_formed": "[CH3] (methyl radical) + O=[C]c1ccccc1Br", "bond_dissociation_enthalpy_kcal_per_mol": 82.5}
{"bond": "C-C", "radicals_formed": "C[C]=O (acetyl radical) + Brc1[c]cccc1", "bond_dissociation_enthalpy_kcal_per_mol": 94.4}
{"bond": "C-H", "radicals_formed": "[CH2]C(=O)c1ccccc1Br + [H] (hydrogen atom)", "bond_dissociation_enthalpy_kcal_per_mol": 94.9}
{"bond": "C-H", "radicals_formed": "CC(=O)c1cc[c]cc1Br + [H] (hydrogen atom)", "bond_dissociation_enthalpy_kcal_per_mol": 113.1}
{"bond": "C-H", "radicals_formed": "CC(=O)c1c[c]ccc1Br + [H] (hydrogen atom)", "bond_dissociation_enthalpy_kcal_per_mol": 113.5}
{"bond": "C-H", "radicals_formed": "CC(=O)c1ccc[c]c1Br + [H] (hydrogen atom)", "bond_dissociation_enthalpy_kcal_per_mol": 113.8}
{"bond": "C-H", "radicals_formed": "CC(=O)c1[c]cccc1Br + [H] (hydrogen atom)", "bond_dissociation_enthalpy_kcal_per_mol": 114.2}

NC(=O)CC(=O)O

{"bond": "C-C", "radicals_formed": "N[C]=O + [CH2]C(=O)O", "bond_dissociation_enthalpy_kcal_per_mol": 83.7}
{"bond": "C-C", "radicals_formed": "[CH2]C(N)=O + O=[C]O", "bond_dissociation_enthalpy_kcal_per_mol": 89.7}
{"bond": "C-H", "radicals_formed": "NC(=O)[CH]C(=O)O + [H] (hydrogen atom)", "bond_dissociation_enthalpy_kcal_per_mol": 93.0}
{"bond": "C-N", "radicals_formed": "[NH2] (amino radical) + O=[C]CC(=O)O", "bond_dissociation_enthalpy_kcal_per_mol": 102.0}
{"bond": "C-O", "radicals_formed": "NC(=O)C[C]=O + [OH] (hydroxyl radical)", "bond_dissociation_enthalpy_kcal_per_mol": 110.2}
{"bond": "O-H", "radicals_formed": "NC(=O)CC([O])=O + [H] (hydrogen atom)", "bond_dissociation_enthalpy_kcal_per_mol": 111.6}
{"bond": "N-H", "radicals_formed": "[NH]C(=O)CC(=O)O + [H] (hydrogen atom)", "bond_dissociation_enthalpy_kcal_per_mol": 114.6}

ONC1CCCCCN1

{"bond": "N-O", "radicals_formed": "[OH] (hydroxyl radical) + [NH]C1CCCCCN1", "bond_dissociation_enthalpy_kcal_per_mol": 64.6}
{"bond": "C-N", "radicals_formed": "[NH]O + [CH]1CCCCCN1", "bond_dissociation_enthalpy_kcal_per_mol": 65.3}
{"bond": "O-H", "radicals_formed": "[O]NC1CCCCCN1 + [H] (hydrogen atom)", "bond_dissociation_enthalpy_kcal_per_mol": 75.0}
{"bond": "N-H", "radicals_formed": "O[N]C1CCCCCN1 + [H] (hydrogen atom)", "bond_dissociation_enthalpy_kcal_per_mol": 81.3}
{"bond": "C-H", "radicals_formed": "ON[C]1CCCCCN1 + [H] (hydrogen atom)", "bond_dissociation_enthalpy_kcal_per_mol": 90.2}
{"bond": "C-H", "radicals_formed": "ONC1CCCC[CH]N1 + [H] (hydrogen atom)", "bond_dissociation_enthalpy_kcal_per_mol": 91.5}
{"bond": "N-H", "radicals_formed": "ONC1CCCCC[N]1 + [H] (hydrogen atom)", "bond_dissociation_enthalpy_kcal_per_mol": 95.9}
{"bond": "C-H", "radicals_formed": "ONC1[CH]CCCCN1 + [H] (hydrogen atom)", "bond_dissociation_enthalpy_kcal_per_mol": 96.5}
{"bond": "C-H", "radicals_formed": "ONC1CCC[CH]CN1 + [H] (hydrogen atom)", "bond_dissociation_enthalpy_kcal_per_mol": 96.7}
{"bond": "C-H", "radicals_formed": "ONC1C[CH]CCCN1 + [H] (hydrogen atom)", "bond_dissociation_enthalpy_kcal_per_mol": 96.9}
{"bond": "C-H", "radicals_formed": "ONC1CC[CH]CCN1 + [H] (hydrogen atom)", "bond_dissociation_enthalpy_kcal_per_mol": 97.9}

NCCCOO

{"bond": "O-O", "radicals_formed": "NCCC[O] + [OH] (hydroxyl radical)", "bond_dissociation_enthalpy_kcal_per_mol": 47.0}
{"bond": "C-O", "radicals_formed": "[CH2]CCN + [O]O", "bond_dissociation_enthalpy_kcal_per_mol": 74.1}
{"bond": "C-C", "radicals_formed": "[CH2]N + [CH2]COO", "bond_dissociation_enthalpy_kcal_per_mol": 86.7}
{"bond": "O-H", "radicals_formed": "NCCCO[O] + [H] (hydrogen atom)", "bond_dissociation_enthalpy_kcal_per_mol": 88.1}
{"bond": "C-N", "radicals_formed": "[NH2] (amino radical) + [CH2]CCOO", "bond_dissociation_enthalpy_kcal_per_mol": 89.2}
{"bond": "C-H", "radicals_formed": "N[CH]CCOO + [H] (hydrogen atom)", "bond_dissociation_enthalpy_kcal_per_mol": 93.1}
{"bond": "C-H", "radicals_formed": "NC[CH]COO + [H] (hydrogen atom)", "bond_dissociation_enthalpy_kcal_per_mol": 99.1}
{"bond": "N-H", "radicals_formed": "[NH]CCCOO + [H] (hydrogen atom)", "bond_dissociation_enthalpy_kcal_per_mol": 99.9}